Geometry (calculated, isolated molecules, Å, at the energy minimum)

14
C7H5BrO
H -1.5452 0.8450 -2.8807
O 1.4829 -0.1859 -0.7369
H -2.6299 1.6124 -0.0697
H 3.3964 -0.7752 -0.2407
C -0.8302 0.4208 -0.7334
Br -3.5030 -0.7404 -0.1550
C 0.5318 -0.2635 1.2893
C 1.8978 -0.6501 1.4114
C 2.4182 -0.5824 0.1588
H -0.2149 -0.2008 2.0607
C 0.3303 0.0085 -0.0318
C -1.5015 0.7254 -1.8157
H 2.4221 -0.9389 2.3041
C -2.2549 0.7252 -0.5605
SMILES: Br[C@@H]1C=C1c1ccco1